Computed enthalpies of isomers (isolated molecules, 298.15 K)

C7H12O4 (±0.5 kcal/mol)

| isomer | enthalpy above the lowest of these (kcal/mol) |
| --- | --- |
| O=CCC(=O)C[C@@H](O)CCO | 9.5 |
| CC(=O)[C@@H](O)CC(=O)CCO | 0.0 |

C15H27N2O3P (±0.3 kcal/mol)

| isomer | enthalpy above the lowest of these (kcal/mol) |
| --- | --- |
| CP(C)[C@@H]1OCC[C@@H]1NC(=O)N[C@@H]1CO[C@@H]2CCC[C@H]2C1 | 1.2 |
| CP(C)[C@@H]1OCC[C@H]1NC(=O)N[C@@H]1CO[C@@H]2CCC[C@@H]2C1 | 1.2 |
| CP(C)[C@@H]1OCC[C@@H]1NC(=O)N[C@H]1CO[C@@H]2CCC[C@H]2C1 | 1.1 |
| CP(C)[C@@H]1OCC[C@@H]1NC(=O)N[C@H]1CO[C@@H]2CCC[C@@H]2C1 | 0.0 |

C9H7N3O2 (±0.6 kcal/mol)

| isomer | enthalpy above the lowest of these (kcal/mol) |
| --- | --- |
| N#Cc1ccc(C/N=C/[N+](=O)[O-])cc1 | 110.1 |
| O=c1cc(-c2ccncc2)[nH]c(=O)[nH]1 | 0.0 |
| N#C/C=N\OC(=O)Cc1ccncc1 | 76.2 |

C9H11NO2 (±0.2 kcal/mol)

| isomer | enthalpy above the lowest of these (kcal/mol) |
| --- | --- |
| C#CC[C@@H]1C(=O)N[C@H]1CC(C)=O | 0.0 |
| C#CC[C@@H]1C(=O)N[C@@H]1CC(C)=O | 0.8 |

C11H8N6O2S (±0.3 kcal/mol)

| isomer | enthalpy above the lowest of these (kcal/mol) |
| --- | --- |
| O=C(N[C@@]12SCO[C@@H]1c1ccnnc12)c1ncncn1 | 0.0 |
| O=C(N[C@@]12SCO[C@H]1c1ccnnc12)c1ncncn1 | 39.1 |

C6H5NO (±0.4 kcal/mol)

| isomer | enthalpy above the lowest of these (kcal/mol) |
| --- | --- |
| Cc1cc(C#N)co1 | 0.0 |
| C1=N[C@@H]1c1ccco1 | 45.8 |
| C#C[C@@H]1C=C1C(N)=O | 68.6 |